Computed bond lengths and angles (isolated molecules, atoms numbered as in the SMILES, hydrogens last)

**N#CCCOC=O**

bond: length (Å)
- N1#C2: 1.156
- C2-C3: 1.462
- C3-C4: 1.522
- C4-O5: 1.432
- O5-C6: 1.340
- C6=O7: 1.200

angle: value (degrees)
- N1-C2-C3: 179.3
- C2-C3-C4: 112.0
- C3-C4-O5: 111.4
- C4-O5-C6: 115.3
- O5-C6-O7: 125.4

**CN(C)C/C(CCl)=N/O**

bond: length (Å)
- C1-N2: 1.454
- N2-C3: 1.452
- N2-C4: 1.456
- C4-C5: 1.499
- C5-C6: 1.493
- C6-Cl7: 1.794
- C5=N8: 1.278
- N8-O9: 1.400

angle: value (degrees)
- C1-N2-C3: 110.2
- C1-N2-C4: 110.8
- C3-N2-C4: 110.4
- N2-C4-C5: 111.0
- C4-C5-C6: 118.0
- C4-C5-N8: 117.0
- C6-C5-N8: 124.9
- C5-C6-Cl7: 109.2
- C5-N8-O9: 112.2